# Bond dissociation enthalpies of NCOO, computed (isolated molecules, 298.15 K, some bonds left out, from a machine-learned potential, ±0.4 kcal/mol)

bond,radicals formed,bond dissociation enthalpy (kcal/mol)
O-O,NC[O] + [OH] (hydroxyl radical),45.0
C-O,[CH2]N + [O]O,69.5
O-H,NCO[O] + [H] (hydrogen atom),85.3
N-H,[NH]COO + [H] (hydrogen atom),102.9